Reaction thermochemistry (computed, gas phase, 298.15 K, ±1.8 to 5 kJ/mol)

reaction: reaction enthalpy (kJ/mol)
CCOc1cc(NC#N)c(C(=O)OC(=O)Nc2cc[nH]c2)nn1 + chlorine, ClCl ⇌ CC(Cl)Oc1cc(NC#N)c(C(=O)OC(=O)Nc2cc[nH]c2)nn1 + hydrogen chloride, Cl: -121.2
CCOc1cc(NC#N)c(C(=O)OC(=O)Nc2cc[nH]c2)nn1 + chlorine, ClCl ⇌ CCOc1cc(NC#N)c(C(=O)OC(=O)Nc2c[nH]cc2Cl)nn1 + hydrogen chloride, Cl: -116.0
CCOc1cc(NC#N)c(C(=O)OC(=O)Nc2cc[nH]c2)nn1 + chlorine, ClCl ⇌ CCOc1cc(NC#N)c(C(=O)OC(=O)Nc2cc[nH]c2Cl)nn1 + hydrogen chloride, Cl: -105.3
CCOc1cc(NC#N)c(C(=O)OC(=O)Nc2cc[nH]c2)nn1 + water, O ⇌ CCOc1cc(NC#N)c(C(=O)OC(=O)O)nn1 + Nc1cc[nH]c1: 51.7
CCOc1cc(NC#N)c(C(=O)OC(=O)Nc2cc[nH]c2)nn1 + water, O ⇌ CCOc1cc(NC(N)=O)c(C(=O)OC(=O)Nc2cc[nH]c2)nn1: -128.6
CCOc1cc(NC#N)c(C(=O)OC(=O)Nc2cc[nH]c2)nn1 + nitric acid, O[N+](=O)[O-] ⇌ CCOc1cc(NC#N)c(C(=O)OC(=O)Nc2c[nH]c([N+](=O)[O-])c2)nn1 + water, O: -119.8
CCOc1cc(NC#N)c(C(=O)OC(=O)Nc2cc[nH]c2)nn1 + water, O ⇌ CCOc1cc(NC#N)c(C(=O)O)nn1 + O=C(O)Nc1cc[nH]c1: -51.3
CCOc1cc(NC#N)c(C(=O)OC(=O)Nc2cc[nH]c2)nn1 + methane, C ⇌ CCOc1cc(NC#N)c(C)nn1 + O=COC(=O)Nc1cc[nH]c1: 29.3
CCC(C)(C)C[N+](=O)[O-] + chlorine, ClCl ⇌ CCC(C)(CCl)C[N+](=O)[O-] + hydrogen chloride, Cl: -118.7
CCC(C)(C)C[N+](=O)[O-] + methane, C ⇌ ethane, CC + CCC(C)C[N+](=O)[O-]: 18.4
CCC(C)(C)C[N+](=O)[O-] + methane, C ⇌ ethane, CC + CC(C)(C)C[N+](=O)[O-]: 7.8
CCC(C)(C)C[N+](=O)[O-] + 3 hydrogen, [H][H] ⇌ CCC(C)(C)CN + 2 water, O: -426.5
CCC(C)(C)C[N+](=O)[O-] + chlorine, ClCl ⇌ CC(C)(CCCl)C[N+](=O)[O-] + hydrogen chloride, Cl: -113.6
N#CC1CCCC(C2CC2)C1 + methane, C ⇌ hydrogen cyanide, C#N + CC1CCCC(C2CC2)C1: 41.8
N#CC1CCCC(C2CC2)C1 + hydrogen, [H][H] ⇌ CCCC1CCCC(C#N)C1: -146.9
N#CC1CCCC(C2CC2)C1 + chlorine, ClCl ⇌ N#CC1CCCC(Cl)(C2CC2)C1 + hydrogen chloride, Cl: -135.5
N#CC1CCCC(C2CC2)C1 + water, O ⇌ NC(=O)C1CCCC(C2CC2)C1: -67.6
N#CC1CCCC(C2CC2)C1 + hydrogen, [H][H] ⇌ CC(C)C1CCCC(C#N)C1: -148.1
N#CC1CCCC(C2CC2)C1 + chlorine, ClCl ⇌ N#CC1CCCC(C2CC2)C1Cl + hydrogen chloride, Cl: -121.2
O=[N+]([O-])c1ccc(CCC(Br)C2CC2)cc1 + chlorine, ClCl ⇌ O=[N+]([O-])c1ccc(CCC(Br)C2CC2)cc1Cl + hydrogen chloride, Cl: -93.5
O=[N+]([O-])c1ccc(CCC(Br)C2CC2)cc1 + chlorine, ClCl ⇌ O=[N+]([O-])c1ccc(CCC(Br)C2(Cl)CC2)cc1 + hydrogen chloride, Cl: -119.3
O=[N+]([O-])c1ccc(CCC(Br)C2CC2)cc1 ⇌ O=[N+]([O-])c1ccc(CCC=C2CC2)cc1 + hydrogen bromide, Br: 117.9
O=[N+]([O-])c1ccc(CCC(Br)C2CC2)cc1 + nitric acid, O[N+](=O)[O-] ⇌ O=[N+]([O-])c1ccc(CCC(Br)C2CC2)cc1[N+](=O)[O-] + water, O: -80.0
O=[N+]([O-])c1ccc(CCC(Br)C2CC2)cc1 ⇌ O=[N+]([O-])c1ccc(CC=CC2CC2)cc1 + hydrogen bromide, Br: 76.9
O=[N+]([O-])c1ccc(CCC(Br)C2CC2)cc1 + chlorine, ClCl ⇌ O=[N+]([O-])c1ccc(CCC(Br)C2CC2)c(Cl)c1 + hydrogen chloride, Cl: -120.3
O=[N+]([O-])c1ccc(CCC(Br)C2CC2)cc1 + 3 hydrogen, [H][H] ⇌ Nc1ccc(CCC(Br)C2CC2)cc1 + 2 water, O: -454.8
O=[N+]([O-])c1ccc(CCC(Br)C2CC2)cc1 + nitric acid, O[N+](=O)[O-] ⇌ O=[N+]([O-])c1ccc(CCC(Br)C2CC2)c([N+](=O)[O-])c1 + water, O: -107.1
N#Cc1cccnn1 + chlorine, ClCl ⇌ N#Cc1cc(Cl)cnn1 + hydrogen chloride, Cl: -113.6
N#Cc1cccnn1 + water, O ⇌ NC(=O)c1cccnn1: -110.7
N#Cc1cccnn1 + nitric acid, O[N+](=O)[O-] ⇌ N#Cc1ccc([N+](=O)[O-])nn1 + water, O: -96.0
N#Cc1cccnn1 + chlorine, ClCl ⇌ N#Cc1ccc(Cl)nn1 + hydrogen chloride, Cl: -118.1
N#Cc1cccnn1 + nitric acid, O[N+](=O)[O-] ⇌ N#Cc1cc([N+](=O)[O-])cnn1 + water, O: -96.8
N#Cc1cccnn1 + methane, C ⇌ hydrogen cyanide, C#N + Cc1cccnn1: 9.4
COC(=O)N1CCN(C2CC2)CC1 + hydrogen, [H][H] ⇌ COC(=O)N1CCN(C(C)C)CC1: -146.9
COC(=O)N1CCN(C2CC2)CC1 + chlorine, ClCl ⇌ COC(=O)N1CCN(C2CC2)C(Cl)C1 + hydrogen chloride, Cl: -144.8
COC(=O)N1CCN(C2CC2)CC1 + hydrogen, [H][H] ⇌ CCCN1CCN(C(=O)OC)CC1: -142.8
COC(=O)N1CCN(C2CC2)CC1 + chlorine, ClCl ⇌ COC(=O)N1CCN(C2CC2Cl)CC1 + hydrogen chloride, Cl: -117.5
COC(=O)N1CCN(C2CC2)CC1 + water, O ⇌ methanol, CO + O=C(O)N1CCN(C2CC2)CC1: 43.6
C=NC(=O)C[SiH3] + methane, C ⇌ C=NC=O + CC[SiH3]: 58.4
C=NC(=O)C[SiH3] + methane, C ⇌ C=NC(C)=O + C[SiH3]: 6.3
C=NC(=O)C[SiH3] + hydrogen, [H][H] ⇌ CNC(=O)C[SiH3]: -152.8
C=NC(=O)C[SiH3] + chlorine, ClCl ⇌ C=NC(=O)C([SiH3])Cl + hydrogen chloride, Cl: -99.4